Distorted molecules: computed positions (Å) and forces (meV/Å, ±9); atoms in the order of the SMILES, hydrogens last

# C#CC[C@@H](N)Cc1ccc(C(F)(F)F)cc1

Energy above the relaxed shape: 1980 meV

{"atoms": ["C", "C", "C", "C", "N", "C", "C", "C", "C", "C", "C", "F", "F", "F", "C", "C", "H", "H", "H", "H", "H", "H", "H", "H", "H", "H", "H", "H"],
 "positions": [[-2.13, -1.174, -4.711], [-2.213, -1.31, -3.5], [-2.273, -1.538, -2.124], [-1.162, -0.773, -1.346], [-1.362, 0.695, -1.676], [-1.115, -1.009, 0.072], [-0.115, -0.293, 0.837], [-0.371, 0.907, 1.526], [0.623, 1.533, 2.163], [2.016, 1.065, 2.087], [3.046, 1.765, 2.954], [2.87, 3.085, 3.004], [4.291, 1.666, 2.248], [3.15, 1.335, 4.126], [2.256, -0.125, 1.476], [1.222, -0.774, 0.794], [-2.122, -0.945, -5.766], [-3.118, -1.242, -1.798], [-2.148, -2.639, -1.894], [-0.112, -1.161, -1.845], [-1.327, 0.818, -2.643], [-0.586, 1.224, -1.225], [-1.011, -2.125, 0.282], [-2.173, -0.761, 0.484], [-1.315, 1.294, 1.523], [0.543, 2.518, 2.73], [3.32, -0.52, 1.457], [1.424, -1.747, 0.368]],
 "forces": [[-175.0, 247.0, 740.0], [434.0, 185.0, -3830.0], [6245.0, -3127.0, 820.0], [2286.0, 795.0, -4939.0], [872.0, -1096.0, 3226.0], [-3568.0, -2190.0, 2669.0], [2730.0, 433.0, 200.0], [926.0, -1963.0, -979.0], [4234.0, 2465.0, 1714.0], [-2757.0, 1043.0, 1548.0], [1204.0, 1254.0, -5308.0], [-550.0, 308.0, 210.0], [-1331.0, -443.0, 1513.0], [628.0, -1362.0, 2801.0], [1879.0, -843.0, -822.0], [-948.0, 83.0, 792.0], [42.0, -237.0, 655.0], [-6097.0, 1968.0, 2593.0], [-210.0, 1049.0, -275.0], [-2167.0, 838.0, 1154.0], [225.0, 236.0, -1723.0], [-872.0, -460.0, -725.0], [-42.0, 1228.0, -425.0], [1534.0, -248.0, -473.0], [-2420.0, 891.0, 70.0], [-476.0, -1494.0, -905.0], [-1567.0, 372.0, -15.0], [-59.0, 68.0, -289.0]]}

# C=C[C@@H](S/C=C\Oc1ccccc1)[S@@](C)=O

Energy above the relaxed shape: 384 meV

{"atoms": ["C", "C", "C", "S", "C", "C", "O", "C", "C", "C", "C", "C", "C", "S", "C", "O", "H", "H", "H", "H", "H", "H", "H", "H", "H", "H", "H", "H", "H", "H"],
 "positions": [[-2.068, -1.305, 2.631], [-1.191, -0.371, 2.998], [-0.36, 0.397, 2.026], [-0.672, 2.161, 2.302], [0.068, 2.926, 0.906], [-0.083, 2.564, -0.366], [-0.922, 1.555, -0.753], [-0.407, 0.657, -1.661], [0.947, 0.339, -1.689], [1.286, -0.589, -2.599], [0.5, -1.246, -3.461], [-0.854, -0.923, -3.407], [-1.315, 0.03, -2.508], [1.42, 0.05, 2.345], [1.407, -1.608, 1.646], [2.227, 0.872, 1.409], [-2.657, -1.836, 3.365], [-2.224, -1.549, 1.589], [-1.054, -0.129, 4.046], [-0.587, 0.131, 0.995], [0.708, 3.768, 1.123], [0.455, 3.055, -1.167], [1.627, 0.798, -0.982], [2.442, -0.868, -2.629], [0.853, -1.985, -4.164], [-1.553, -1.41, -4.071], [-2.359, 0.301, -2.454], [2.427, -1.976, 1.72], [1.107, -1.541, 0.601], [0.732, -2.244, 2.214]],
 "forces": [[-5.0, 6.0, 27.0], [8.0, 7.0, -11.0], [-18.0, 4.0, 9.0], [7.0, -5.0, -6.0], [10.0, 10.0, 24.0], [-1.0, -7.0, -26.0], [-77.0, 20.0, 9.0], [-196.0, 279.0, 263.0], [-1534.0, 1428.0, 1162.0], [6585.0, -1549.0, -165.0], [-2100.0, -559.0, -1051.0], [-414.0, -139.0, -235.0], [-11.0, -22.0, -29.0], [8.0, -6.0, -21.0], [-30.0, 23.0, -1.0], [-17.0, -5.0, 8.0], [7.0, 2.0, -7.0], [1.0, -5.0, -17.0], [-3.0, -3.0, 4.0], [2.0, -2.0, 6.0], [-7.0, -11.0, -3.0], [3.0, 5.0, -4.0], [101.0, -143.0, -130.0], [-2442.0, 590.0, 66.0], [152.0, 82.0, 118.0], [-68.0, 17.0, 7.0], [5.0, -1.0, 1.0], [26.0, -10.0, -4.0], [7.0, -5.0, 3.0], [0.0, 0.0, 0.0]]}

# C=CCCC(=O)/N=C/CF

Energy above the relaxed shape: 10150 meV

{"atoms": ["C", "C", "C", "C", "C", "O", "N", "C", "C", "F", "H", "H", "H", "H", "H", "H", "H", "H", "H", "H"],
 "positions": [[0.411, 1.155, -1.926], [-0.779, 0.872, -1.617], [-1.602, 1.123, -0.458], [-0.378, 1.878, 0.807], [0.87, 0.882, 1.169], [1.876, 1.252, 1.281], [0.373, -0.526, 1.162], [0.669, -1.514, 0.744], [0.632, -2.871, 0.935], [0.494, -3.552, -0.218], [0.737, 0.787, -3.02], [1.236, 1.608, -1.455], [-1.64, 0.431, -2.222], [-1.764, 0.237, 0.231], [-2.265, 1.605, -0.403], [-0.954, 1.949, 1.913], [0.148, 2.82, 0.458], [1.38, -1.343, -0.168], [-0.443, -3.009, 1.623], [1.163, -3.314, 1.475]],
 "forces": [[4250.0, -1169.0, -5611.0], [-7178.0, -1208.0, 175.0], [19958.0, -10949.0, 5853.0], [-1178.0, -1426.0, 1783.0], [-16558.0, -4277.0, -4729.0], [13668.0, 3670.0, 2335.0], [-4788.0, 14020.0, 9902.0], [8761.0, -6969.0, -10509.0], [-13951.0, 1830.0, -3347.0], [83.0, -291.0, -1027.0], [-668.0, 903.0, 2444.0], [266.0, 569.0, 1189.0], [2237.0, -14.0, -1008.0], [-5.0, 460.0, -1391.0], [-16376.0, 12287.0, 262.0], [1338.0, 328.0, -3140.0], [-1123.0, -910.0, 542.0], [-129.0, -943.0, 24.0], [2170.0, -38.0, -1765.0], [9224.0, -5875.0, 8019.0]]}